# Vibrations, computed (gas phase, harmonic)

## CN(C)[C@@H]1C[C@@H]1C[C@]12CCC[C@H]1[C@@](/C=N\O)(/C=N/O)NCS2, C15H26N4O2S

Frequencies (harmonic, cm-1): 24, 36, 45, 62, 73, 85, 116, 120, 136, 162, 162, 166, 174, 191, 226, 234, 247, 252, 258, 270, 294, 318, 332, 348, 371, 383, 394, 396, 401, 422, 472, 483, 495, 512, 543, 552, 600, 607, 653, 676, 729, 751, 770, 783, 800, 816, 834, 866, 880, 883, 896, 914, 932, 947, 961, 962, 979, 986, 1012, 1028, 1045, 1051, 1058, 1067, 1071, 1083, 1114, 1120, 1124, 1128, 1136, 1152, 1154, 1187, 1203, 1207, 1227, 1237, 1244, 1259, 1263, 1268, 1280, 1287, 1310, 1320, 1325, 1332, 1340, 1348, 1352, 1357, 1373, 1379, 1400, 1429, 1434, 1440, 1468, 1474, 1480, 1488, 1489, 1492, 1494, 1499, 1503, 1505, 1515, 1520, 1692, 1698, 2942, 2947, 2975, 3031, 3034, 3040, 3059, 3071, 3073, 3076, 3076, 3079, 3094, 3108, 3112, 3125, 3125, 3129, 3138, 3156, 3162, 3164, 3231, 3552, 3840, 3843
Zero-point energy: 258.2 kcal/mol
Entropy at 298.15 K (vibrations below 60 cm^-1 counted as 60): 655.2 J/(mol K)
Rotational constants (GHz): 0.413, 0.177, 0.151

## CN(C)[C@@H]1C[C@@]2(Cc3nnon3)N[C@@]2(NN)[C@@](C)(O)O1, C10H19N7O3

Frequencies (harmonic, cm-1): 39, 60, 65, 74, 85, 116, 127, 142, 154, 185, 208, 222, 242, 261, 273, 286, 298, 314, 328, 344, 356, 384, 386, 428, 437, 455, 522, 546, 576, 585, 601, 620, 635, 660, 701, 706, 720, 764, 810, 856, 887, 901, 907, 928, 940, 943, 958, 991, 1022, 1041, 1051, 1065, 1072, 1088, 1097, 1120, 1134, 1141, 1157, 1165, 1172, 1192, 1196, 1201, 1234, 1247, 1285, 1304, 1320, 1336, 1344, 1357, 1387, 1394, 1412, 1436, 1440, 1445, 1456, 1467, 1476, 1482, 1489, 1492, 1494, 1500, 1506, 1508, 1512, 1527, 1599, 1695, 2996, 3002, 3048, 3053, 3058, 3061, 3085, 3094, 3104, 3109, 3125, 3135, 3142, 3154, 3454, 3474, 3538, 3558, 3711
Zero-point energy: 203.0 kcal/mol
Entropy at 298.15 K (vibrations below 60 cm^-1 counted as 60): 587.5 J/(mol K)
Rotational constants (GHz): 0.711, 0.220, 0.191

## CN(C)[C@@H]1C[C@@]2(Cc3nnon3)N[C@]2(NN)[C@](C)(O)O1, C10H19N7O3

Frequencies (harmonic, cm-1): 35, 49, 68, 84, 108, 127, 148, 173, 179, 205, 219, 238, 244, 259, 266, 280, 294, 333, 338, 350, 359, 380, 382, 403, 429, 454, 481, 501, 524, 549, 579, 629, 646, 663, 702, 714, 716, 765, 797, 800, 842, 864, 872, 881, 934, 941, 948, 970, 977, 984, 1017, 1046, 1061, 1066, 1075, 1084, 1092, 1109, 1121, 1132, 1158, 1167, 1189, 1190, 1219, 1240, 1251, 1274, 1303, 1328, 1333, 1343, 1352, 1371, 1387, 1406, 1410, 1434, 1442, 1462, 1476, 1487, 1490, 1493, 1498, 1514, 1516, 1517, 1528, 1533, 1594, 1686, 2987, 2996, 3042, 3082, 3088, 3093, 3115, 3118, 3118, 3125, 3135, 3152, 3159, 3177, 3457, 3522, 3537, 3562, 3816
Zero-point energy: 202.1 kcal/mol
Entropy at 298.15 K (vibrations below 60 cm^-1 counted as 60): 580.8 J/(mol K)
Rotational constants (GHz): 0.483, 0.280, 0.228

## CN(C)[C@@H]1C[C@H]2[C@@H](N1)[C@@H](CO)C[C@@H]2F, C10H19FN2O

Frequencies (harmonic, cm-1): 37, 58, 72, 124, 153, 193, 226, 243, 251, 253, 267, 301, 342, 370, 404, 436, 469, 553, 561, 582, 666, 670, 730, 768, 798, 865, 876, 898, 914, 930, 937, 971, 997, 1001, 1045, 1053, 1070, 1073, 1095, 1108, 1118, 1126, 1136, 1156, 1185, 1188, 1216, 1240, 1246, 1252, 1286, 1287, 1307, 1321, 1328, 1341, 1350, 1360, 1370, 1389, 1396, 1409, 1412, 1444, 1449, 1477, 1480, 1486, 1489, 1498, 1507, 1516, 1517, 1528, 2949, 2979, 2981, 2988, 3035, 3052, 3061, 3066, 3074, 3082, 3087, 3089, 3094, 3120, 3122, 3131, 3142, 3532, 3625
Zero-point energy: 185.0 kcal/mol
Entropy at 298.15 K (vibrations below 60 cm^-1 counted as 60): 479.9 J/(mol K)
Rotational constants (GHz): 1.060, 0.510, 0.409